Bond strengths (computed, gas phase, 298.15 K, from a machine-learned potential, ±0.5 kcal/mol)

**CCCC(=O)OCCl**

bond  radicals formed                           bond dissociation enthalpy (kcal/mol)
C-H   [CH2]CCC(=O)OCCl + [H] (hydrogen atom)    102.0
C-H   C[CH]CC(=O)OCCl + [H] (hydrogen atom)     99.2
C-H   CCCC(=O)O[CH]Cl + [H] (hydrogen atom)     98.6
C-O   CCC[C]=O + [O]CCl                         96.7
C-C   [CH2]CC + O=[C]OCCl                       95.0
C-H   CC[CH]C(=O)OCCl + [H] (hydrogen atom)     94.0
C-C   [CH3] (methyl radical) + [CH2]CC(=O)OCCl  90.0
C-O   CCCC([O])=O + [CH2]Cl                     86.3
C-C   [CH2]C (ethyl radical) + [CH2]C(=O)OCCl   85.7
C-Cl  [CH2]OC(=O)CCC + [Cl] (chlorine atom)     82.6

**CCCC(=O)OCN**

bond  radicals formed                          bond dissociation enthalpy (kcal/mol)
N-H   CCCC(=O)OC[NH] + [H] (hydrogen atom)     103.5
C-H   [CH2]CCC(=O)OCN + [H] (hydrogen atom)    101.7
C-H   C[CH]CC(=O)OCN + [H] (hydrogen atom)     99.7
C-O   CCC[C]=O + NC[O]                         99.2
C-H   CCCC(=O)O[CH]N + [H] (hydrogen atom)     96.9
C-H   CC[CH]C(=O)OCN + [H] (hydrogen atom)     94.2
C-C   [CH2]CC + NCO[C]=O                       92.3
C-N   [CH2]OC(=O)CCC + [NH2] (amino radical)   90.3
C-C   [CH3] (methyl radical) + [CH2]CC(=O)OCN  88.3
C-O   CCCC([O])=O + [CH2]N                     86.9
C-C   [CH2]C (ethyl radical) + [CH2]C(=O)OCN   85.6